Bond lengths and angles (calculated, gas phase, atoms numbered as in the SMILES, hydrogens last)

**N#Cc1ncc(F)cn1**

| bond | length (Å) |
| --- | --- |
| N1#C2 | 1.156 |
| C2-C3 | 1.447 |
| C3:N4 | 1.333 |
| N4:C5 | 1.331 |
| C5:C6 | 1.383 |
| C6-F7 | 1.330 |
| C6:C8 | 1.383 |
| C8:N9 | 1.331 |
| N9:C3 | 1.333 |

| angle | value (degrees) |
| --- | --- |
| N1-C2-C3 | 179.7 |
| C2-C3-N4 | 116.2 |
| C2-C3-N9 | 116.1 |
| N4-C3-N9 | 127.7 |
| C3-N4-C5 | 116.0 |
| N4-C5-C6 | 120.6 |
| C5-C6-F7 | 120.4 |
| C5-C6-C8 | 119.2 |
| F7-C6-C8 | 120.4 |
| C6-C8-N9 | 120.6 |
| C8-N9-C3 | 116.0 |

**NC(=O)c1cnc(S)nc1**

| bond | length (Å) |
| --- | --- |
| N1-C2 | 1.363 |
| C2=O3 | 1.216 |
| C2-C4 | 1.490 |
| C4:C5 | 1.389 |
| C5:N6 | 1.331 |
| N6:C7 | 1.335 |
| C7-S8 | 1.749 |
| C7:N9 | 1.338 |
| N9:C10 | 1.329 |
| C10:C4 | 1.394 |

| angle | value (degrees) |
| --- | --- |
| N1-C2-O3 | 122.4 |
| N1-C2-C4 | 116.4 |
| O3-C2-C4 | 121.2 |
| C2-C4-C5 | 125.3 |
| C2-C4-C10 | 118.7 |
| C5-C4-C10 | 115.9 |
| C4-C5-N6 | 122.8 |
| C5-N6-C7 | 115.8 |
| N6-C7-S8 | 114.5 |
| N6-C7-N9 | 127.1 |
| S8-C7-N9 | 118.4 |
| C7-N9-C10 | 115.7 |
| N9-C10-C4 | 122.8 |

**NC(=O)c1ncc(C(=O)O)cn1**

| bond | length (Å) |
| --- | --- |
| N1-C2 | 1.352 |
| C2=O3 | 1.211 |
| C2-C4 | 1.520 |
| C4:N5 | 1.330 |
| N5:C6 | 1.331 |
| C6:C7 | 1.391 |
| C7-C8 | 1.481 |
| C8=O9 | 1.203 |
| C8-O10 | 1.344 |
| C7:C11 | 1.390 |
| C11:N12 | 1.329 |
| N12:C4 | 1.339 |

| angle | value (degrees) |
| --- | --- |
| N1-C2-O3 | 124.8 |
| N1-C2-C4 | 113.3 |
| O3-C2-C4 | 121.9 |
| C2-C4-N5 | 116.5 |
| C2-C4-N12 | 116.7 |
| N5-C4-N12 | 126.9 |
| C4-N5-C6 | 116.1 |
| N5-C6-C7 | 122.1 |
| C6-C7-C8 | 123.7 |
| C6-C7-C11 | 116.9 |
| C8-C7-C11 | 119.4 |
| C7-C8-O9 | 124.2 |
| C7-C8-O10 | 112.4 |
| O9-C8-O10 | 123.4 |